Proton affinities (computed, isolated molecules, 298.15 K, ±2 kJ/mol)

**CSN1CCC(O)C1**

ion formed,atom,proton affinity (kJ/mol)
CS[NH+]1CCC(O)C1,N,938
C[SH+]N1CCC(O)C1,S,878

**CCC1CCC(C(=O)N2CCCC2)C(S(=O)(=O)NC2CC2)C1**

ion formed,atom,proton affinity (kJ/mol)
CCC1CCC(C(=[OH+])N2CCCC2)C(S(=O)(=O)NC2CC2)C1,O,930

**CC(C)(C(N)=O)c1ccccc1**

ion formed,atom,proton affinity (kJ/mol)
CC(C)(C(N)=[OH+])c1ccccc1,O,903

**CC#CC1CNC1=O**

ion formed,atom,proton affinity (kJ/mol)
CC#CC1CNC1=[OH+],O,868